Computed conformers (gas phase, atoms numbered as in the SMILES, hydrogens last, machine-learned potential, ±0.004 eV)

OCCc1cnn[nH]1:

conformer	shape	relative energy (eV)
1	H9-O1-C2-C3 179°; O1-C2-C3-C4 -65°; C2-C3-C4-C5 -131°; hydrogen bond N8-H···O1 2.24 Å	0.000
2	H9-O1-C2-C3 -61°; O1-C2-C3-C4 63°; C2-C3-C4-C5 -90°	0.100
3	H9-O1-C2-C3 -176°; O1-C2-C3-C4 -179°; C2-C3-C4-C5 -96°	0.138
4	H9-O1-C2-C3 -172°; O1-C2-C3-C4 67°; C2-C3-C4-C5 -58°	0.151
5	H9-O1-C2-C3 71°; O1-C2-C3-C4 178°; C2-C3-C4-C5 -77°	0.170

15
OCCc1cnn[nH]1 conformer 1, 0.000 eV
O 0.2051 -2.1026 -0.2341
C -0.9269 -1.3072 -0.5825
C -0.4112 0.0538 -1.0061
C 0.2531 0.7980 0.1003
C 0.1310 2.0789 0.5780
N 0.9968 2.2526 1.6148
N 1.6494 1.1424 1.8061
N 1.2094 0.2654 0.8930
H -0.1009 -2.9627 0.0565
H -1.5999 -1.2052 0.2719
H -1.4726 -1.7666 -1.4089
H -1.2439 0.6518 -1.3741
H 0.2824 -0.0854 -1.8374
H -0.5136 2.8709 0.2430
H 1.5417 -0.6840 0.8796

15
OCCc1cnn[nH]1 conformer 2, 0.100 eV
O 1.3007 -1.7481 0.6216
C -0.1071 -1.6953 0.5415
C -0.6520 -0.3116 0.8918
C -0.1833 0.7221 -0.0712
C 0.9159 1.5447 -0.1020
N 0.9172 2.2494 -1.2695
N -0.1221 1.9063 -1.9687
N -0.7872 0.9822 -1.2547
H 1.6601 -1.1192 -0.0097
H -0.4774 -2.4247 1.2584
H -0.4543 -1.9920 -0.4535
H -0.3117 -0.0458 1.8912
H -1.7431 -0.3444 0.9109
H 1.6817 1.6795 0.6401
H -1.6374 0.5970 -1.6262

15
OCCc1cnn[nH]1 conformer 3, 0.138 eV
O 1.8520 1.6394 1.4132
C 1.1805 1.0261 0.3268
C 0.0697 0.1737 0.9167
C -0.7005 -0.5409 -0.1371
C -1.8724 -0.2637 -0.7953
N -2.1099 -1.2357 -1.7197
N -1.1453 -2.1056 -1.6730
N -0.2904 -1.6898 -0.7237
H 2.5236 2.2279 1.0664
H 1.8648 0.3995 -0.2537
H 0.7508 1.7711 -0.3474
H -0.6031 0.8163 1.4815
H 0.5067 -0.5337 1.6227
H -2.5495 0.5592 -0.6561
H 0.5228 -2.2439 -0.5215

15
OCCc1cnn[nH]1 conformer 4, 0.151 eV
O 1.3869 -1.6951 -0.2547
C 0.0702 -1.6975 0.2724
C -0.1303 -0.3769 0.9923
C -0.1462 0.7893 0.0631
C 0.7506 1.2863 -0.8510
N 0.2106 2.3801 -1.4561
N -0.9764 2.5931 -0.9679
N -1.1961 1.6354 -0.0529
H 1.4944 -2.4628 -0.8175
H -0.0607 -2.5202 0.9802
H -0.6694 -1.8023 -0.5257
H 0.6726 -0.2616 1.7210
H -1.0684 -0.4166 1.5480
H 1.7276 0.9193 -1.1015
H -2.0655 1.6294 0.4501

NS(=O)(=O)c1nsnc1/C=N/c1nnco1:

conformer	shape	relative energy (eV)
1	H17-N1-S2-O3 -174°; N1-S2-C5-N6 -119°; N8-C9-C10-N11 158°; C10-N11-C12-N13 -2°; hydrogen bond N1-H···N11 2.13 Å	0.000
2	H17-N1-S2-O3 -38°; N1-S2-C5-N6 -119°; N8-C9-C10-N11 156°; C10-N11-C12-N13 173°; hydrogen bond N1-H···N11 2.16 Å	0.027
3	H17-N1-S2-O3 21°; N1-S2-C5-N6 -118°; N8-C9-C10-N11 164°; C10-N11-C12-N13 -1°	0.044
4	H17-N1-S2-O3 179°; N1-S2-C5-N6 2°; N8-C9-C10-N11 177°; C10-N11-C12-N13 -14°	0.081
5	H17-N1-S2-O3 -47°; N1-S2-C5-N6 1°; N8-C9-C10-N11 0°; C10-N11-C12-N13 -1°	0.111

NS(=O)(=O)c1nsnc1/C=N\c1nnco1:

conformer	shape	relative energy (eV)
1	H17-N1-S2-O3 173°; N1-S2-C5-N6 77°; N8-C9-C10-N11 -81°; C10-N11-C12-N13 -48°; hydrogen bond N1-H···N13 2.11 Å	0.000
2	H17-N1-S2-O3 -47°; N1-S2-C5-N6 10°; N8-C9-C10-N11 117°; C10-N11-C12-N13 -34°	0.150
3	H17-N1-S2-O3 180°; N1-S2-C5-N6 2°; N8-C9-C10-N11 32°; C10-N11-C12-N13 59°	0.217

CC(=O)c1nc(C#N)cs1:

conformer	shape	relative energy (eV)
1	C1-C2-C4-N5 0°	0.000
2	C1-C2-C4-N5 -180°	0.256

14
CC(=O)c1nc(C#N)cs1 conformer 1, 0.000 eV
C -1.6108 1.4967 1.2668
C -0.7475 1.6772 0.0569
O -0.6762 2.7023 -0.5858
C 0.0699 0.5059 -0.3658
N 0.0845 -0.6476 0.2408
C 0.9423 -1.4954 -0.4061
C 1.1315 -2.8305 0.0721
N 1.3025 -3.9154 0.4374
C 1.5760 -0.9744 -1.5055
S 1.0904 0.6349 -1.7515
H -2.1550 2.4157 1.4559
H -2.2982 0.6669 1.1098
H -0.9923 1.2338 2.1238
H 2.2827 -1.4699 -2.1487

14
CC(=O)c1nc(C#N)cs1 conformer 2, 0.256 eV
C -2.3577 1.3242 -0.0164
C -1.0163 1.2482 -0.6949
O -0.6951 1.9685 -1.6066
C -0.0547 0.2129 -0.1855
N 1.1388 0.0364 -0.6765
C 1.7749 -0.9721 -0.0113
C 3.1064 -1.3500 -0.3777
N 4.1817 -1.6837 -0.6446
C 1.0657 -1.5742 0.9970
S -0.4634 -0.8511 1.1216
H -2.9446 2.1065 -0.4854
H -2.8819 0.3717 -0.1004
H -2.2348 1.5436 1.0446
H 1.3811 -2.3808 1.6361